**Tautomers, calculated (isolated molecules, 298.15 K, from a machine-learned potential, ±1.5 kJ/mol)**

tautomer A: tautomer B | ΔH (A to B) (kJ/mol) | ΔG (A to B) (kJ/mol)
C=Cc1cccc(O)n1: C=Cc1cccc(=O)[nH]1 | 3 | 2
O=C1NCC1F: OC1=C(F)CN1 | 140 | 140
O=C1NCC1F: OC1=NCC1F | 60 | 62
CC(=O)N=CF: C=C(O)N=CF | 62 | 66
O=C(O)CCCCO: OCCCC=C(O)O | 101 | 102
O=Cc1ccc(O)cc1: O=C1C=CC(=CO)C=C1 | 78 | 78
O=Cc1ccc(O)cc1: O=CC1=CCC(=O)C=C1 | 77 | 74
O=Cc1ccc(O)cc1: O=CC1C=CC(=O)C=C1 | 100 | 96
CCC(=O)C(=O)F: CC=C(O)C(=O)F | 1 | 3
CC(=O)OC=NN: C=C(O)OC=NN | 107 | 108
COc1ccc(N)o1: COC1=CCC(=N)O1 | -5 | -3